# Electron affinities of radicals, computed (isolated molecules, 298.15 K, machine-learned potential, ±2 kJ/mol)

radical: anion | electron affinity (kJ/mol)
CCOc1nnc([NH])s1: CCOc1nnc([NH-])s1 | 210
CCOc1nnc([N]C(=O)n2nccn2)cc1OC: CCOc1nnc([N-]C(=O)n2nccn2)cc1OC | 336